Bond dissociation enthalpies, calculated (isolated molecules, 298.15 K, some bonds left out, machine-learned potential, ±0.5 kcal/mol):

**CN(C)c1cc[nH]n1**

{"bond": "C-N", "radicals_formed": "methyl radical, [CH3] + C[N]c1cc[nH]n1", "bond_dissociation_enthalpy_kcal_per_mol": 71.2}
{"bond": "C-N", "radicals_formed": "C[N]C + [c]1cc[nH]n1", "bond_dissociation_enthalpy_kcal_per_mol": 101.4}
{"bond": "C-H", "radicals_formed": "[CH2]N(C)c1cc[nH]n1 + hydrogen atom, [H]", "bond_dissociation_enthalpy_kcal_per_mol": 92.0}
{"bond": "C-H", "radicals_formed": "CN(C)c1[c]c[nH]n1 + hydrogen atom, [H]", "bond_dissociation_enthalpy_kcal_per_mol": 120.1}
{"bond": "C-H", "radicals_formed": "CN(C)c1c[c][nH]n1 + hydrogen atom, [H]", "bond_dissociation_enthalpy_kcal_per_mol": 118.9}
{"bond": "N-H", "radicals_formed": "CN(C)C1=N[N]C=C1 + hydrogen atom, [H]", "bond_dissociation_enthalpy_kcal_per_mol": 89.7}

**CN(C)c1ccn[nH]1**

{"bond": "C-N", "radicals_formed": "methyl radical, [CH3] + C[N]c1ccn[nH]1", "bond_dissociation_enthalpy_kcal_per_mol": 65.1}
{"bond": "C-N", "radicals_formed": "C[N]C + [c]1ccn[nH]1", "bond_dissociation_enthalpy_kcal_per_mol": 101.1}
{"bond": "C-H", "radicals_formed": "[CH2]N(C)c1ccn[nH]1 + hydrogen atom, [H]", "bond_dissociation_enthalpy_kcal_per_mol": 92.5}
{"bond": "C-H", "radicals_formed": "CN(C)c1[c]cn[nH]1 + hydrogen atom, [H]", "bond_dissociation_enthalpy_kcal_per_mol": 120.3}
{"bond": "C-H", "radicals_formed": "CN(C)c1c[c]n[nH]1 + hydrogen atom, [H]", "bond_dissociation_enthalpy_kcal_per_mol": 116.3}
{"bond": "N-H", "radicals_formed": "CN(C)C1=CC=N[N]1 + hydrogen atom, [H]", "bond_dissociation_enthalpy_kcal_per_mol": 87.2}

**COC(=O)c1cc(C(=O)O)n[nH]1**

{"bond": "C-O", "radicals_formed": "methyl radical, [CH3] + [O]C(=O)c1cc(C(=O)O)n[nH]1", "bond_dissociation_enthalpy_kcal_per_mol": 91.8}
{"bond": "C-O", "radicals_formed": "methoxy radical, C[O] + O=[C]c1cc(C(=O)O)n[nH]1", "bond_dissociation_enthalpy_kcal_per_mol": 102.9}
{"bond": "C-C", "radicals_formed": "CO[C]=O + O=C(O)c1c[c][nH]n1", "bond_dissociation_enthalpy_kcal_per_mol": 115.2}
{"bond": "C-C", "radicals_formed": "COC(=O)c1c[c]n[nH]1 + O=[C]O", "bond_dissociation_enthalpy_kcal_per_mol": 110.4}
{"bond": "C-O", "radicals_formed": "COC(=O)c1cc([C]=O)n[nH]1 + hydroxyl radical, [OH]", "bond_dissociation_enthalpy_kcal_per_mol": 109.5}
{"bond": "C-H", "radicals_formed": "[CH2]OC(=O)c1cc(C(=O)O)n[nH]1 + hydrogen atom, [H]", "bond_dissociation_enthalpy_kcal_per_mol": 99.9}
{"bond": "C-H", "radicals_formed": "COC(=O)c1[c]c(C(=O)O)n[nH]1 + hydrogen atom, [H]", "bond_dissociation_enthalpy_kcal_per_mol": 123.3}
{"bond": "O-H", "radicals_formed": "COC(=O)c1cc(C([O])=O)n[nH]1 + hydrogen atom, [H]", "bond_dissociation_enthalpy_kcal_per_mol": 110.7}
{"bond": "N-H", "radicals_formed": "COC(=O)C1=CC(C(=O)O)=N[N]1 + hydrogen atom, [H]", "bond_dissociation_enthalpy_kcal_per_mol": 114.9}

**COC(=O)c1cc(C(=O)OC)[nH]n1**

{"bond": "C-O", "radicals_formed": "methyl radical, [CH3] + COC(=O)c1cc(C([O])=O)n[nH]1", "bond_dissociation_enthalpy_kcal_per_mol": 88.5}
{"bond": "C-O", "radicals_formed": "methoxy radical, C[O] + COC(=O)c1cc([C]=O)n[nH]1", "bond_dissociation_enthalpy_kcal_per_mol": 100.2}
{"bond": "C-C", "radicals_formed": "CO[C]=O + COC(=O)c1c[c]n[nH]1", "bond_dissociation_enthalpy_kcal_per_mol": 111.0}
{"bond": "C-C", "radicals_formed": "COC(=O)c1c[c][nH]n1 + CO[C]=O", "bond_dissociation_enthalpy_kcal_per_mol": 115.2}
{"bond": "C-O", "radicals_formed": "COC(=O)c1cc([C]=O)[nH]n1 + methoxy radical, C[O]", "bond_dissociation_enthalpy_kcal_per_mol": 102.3}
{"bond": "C-O", "radicals_formed": "COC(=O)c1cc(C([O])=O)[nH]n1 + methyl radical, [CH3]", "bond_dissociation_enthalpy_kcal_per_mol": 91.1}
{"bond": "C-H", "radicals_formed": "[CH2]OC(=O)c1cc(C(=O)OC)[nH]n1 + hydrogen atom, [H]", "bond_dissociation_enthalpy_kcal_per_mol": 99.3}
{"bond": "C-H", "radicals_formed": "COC(=O)c1[c]c(C(=O)OC)[nH]n1 + hydrogen atom, [H]", "bond_dissociation_enthalpy_kcal_per_mol": 122.9}
{"bond": "C-H", "radicals_formed": "[CH2]OC(=O)c1cc(C(=O)OC)n[nH]1 + hydrogen atom, [H]", "bond_dissociation_enthalpy_kcal_per_mol": 99.7}
{"bond": "N-H", "radicals_formed": "COC(=O)C1=CC(C(=O)OC)=N[N]1 + hydrogen atom, [H]", "bond_dissociation_enthalpy_kcal_per_mol": 115.0}

**COC(=O)c1cc(C(C)(C)C)[nH]n1**

{"bond": "C-O", "radicals_formed": "methyl radical, [CH3] + CC(C)(C)c1cc(C([O])=O)n[nH]1", "bond_dissociation_enthalpy_kcal_per_mol": 87.5}
{"bond": "C-O", "radicals_formed": "methoxy radical, C[O] + CC(C)(C)c1cc([C]=O)n[nH]1", "bond_dissociation_enthalpy_kcal_per_mol": 99.5}
{"bond": "C-C", "radicals_formed": "CO[C]=O + CC(C)(C)c1c[c]n[nH]1", "bond_dissociation_enthalpy_kcal_per_mol": 110.9}
{"bond": "C-C", "radicals_formed": "COC(=O)c1c[c][nH]n1 + tert-butyl radical, C[C](C)C", "bond_dissociation_enthalpy_kcal_per_mol": 108.3}
{"bond": "C-C", "radicals_formed": "COC(=O)c1cc([C](C)C)[nH]n1 + methyl radical, [CH3]", "bond_dissociation_enthalpy_kcal_per_mol": 76.3}
{"bond": "C-H", "radicals_formed": "[CH2]OC(=O)c1cc(C(C)(C)C)[nH]n1 + hydrogen atom, [H]", "bond_dissociation_enthalpy_kcal_per_mol": 99.0}
{"bond": "C-H", "radicals_formed": "COC(=O)c1[c]c(C(C)(C)C)[nH]n1 + hydrogen atom, [H]", "bond_dissociation_enthalpy_kcal_per_mol": 121.5}
{"bond": "C-H", "radicals_formed": "[CH2]C(C)(C)c1cc(C(=O)OC)n[nH]1 + hydrogen atom, [H]", "bond_dissociation_enthalpy_kcal_per_mol": 102.0}
{"bond": "N-H", "radicals_formed": "COC(=O)C1=N[N]C(C(C)(C)C)=C1 + hydrogen atom, [H]", "bond_dissociation_enthalpy_kcal_per_mol": 106.1}

**COC(=O)c1cc(C(C)=O)[nH]n1**

{"bond": "C-O", "radicals_formed": "methyl radical, [CH3] + CC(=O)c1cc(C([O])=O)n[nH]1", "bond_dissociation_enthalpy_kcal_per_mol": 88.6}
{"bond": "C-O", "radicals_formed": "methoxy radical, C[O] + CC(=O)c1cc([C]=O)n[nH]1", "bond_dissociation_enthalpy_kcal_per_mol": 100.3}
{"bond": "C-C", "radicals_formed": "CO[C]=O + CC(=O)c1c[c]n[nH]1", "bond_dissociation_enthalpy_kcal_per_mol": 111.1}
{"bond": "C-C", "radicals_formed": "COC(=O)c1c[c][nH]n1 + acetyl radical, C[C]=O", "bond_dissociation_enthalpy_kcal_per_mol": 107.3}
{"bond": "C-C", "radicals_formed": "COC(=O)c1cc([C]=O)[nH]n1 + methyl radical, [CH3]", "bond_dissociation_enthalpy_kcal_per_mol": 88.7}
{"bond": "C-H", "radicals_formed": "[CH2]OC(=O)c1cc(C(C)=O)[nH]n1 + hydrogen atom, [H]", "bond_dissociation_enthalpy_kcal_per_mol": 99.3}
{"bond": "C-H", "radicals_formed": "COC(=O)c1[c]c(C(C)=O)[nH]n1 + hydrogen atom, [H]", "bond_dissociation_enthalpy_kcal_per_mol": 122.0}
{"bond": "C-H", "radicals_formed": "[CH2]C(=O)c1cc(C(=O)OC)n[nH]1 + hydrogen atom, [H]", "bond_dissociation_enthalpy_kcal_per_mol": 96.2}
{"bond": "N-H", "radicals_formed": "COC(=O)C1=N[N]C(C(C)=O)=C1 + hydrogen atom, [H]", "bond_dissociation_enthalpy_kcal_per_mol": 113.0}

**COC(=O)c1cc(C(C)C)[nH]n1**

{"bond": "C-O", "radicals_formed": "methyl radical, [CH3] + CC(C)c1cc(C([O])=O)n[nH]1", "bond_dissociation_enthalpy_kcal_per_mol": 87.5}
{"bond": "C-O", "radicals_formed": "methoxy radical, C[O] + CC(C)c1cc([C]=O)n[nH]1", "bond_dissociation_enthalpy_kcal_per_mol": 99.8}
{"bond": "C-C", "radicals_formed": "CO[C]=O + CC(C)c1c[c]n[nH]1", "bond_dissociation_enthalpy_kcal_per_mol": 110.9}
{"bond": "C-C", "radicals_formed": "COC(=O)c1c[c][nH]n1 + isopropyl radical, C[CH]C", "bond_dissociation_enthalpy_kcal_per_mol": 109.5}
{"bond": "C-H", "radicals_formed": "[CH2]OC(=O)c1cc(C(C)C)[nH]n1 + hydrogen atom, [H]", "bond_dissociation_enthalpy_kcal_per_mol": 99.0}
{"bond": "C-H", "radicals_formed": "COC(=O)c1[c]c(C(C)C)[nH]n1 + hydrogen atom, [H]", "bond_dissociation_enthalpy_kcal_per_mol": 121.7}
{"bond": "C-H", "radicals_formed": "COC(=O)c1cc([C](C)C)[nH]n1 + hydrogen atom, [H]", "bond_dissociation_enthalpy_kcal_per_mol": 86.0}
{"bond": "C-H", "radicals_formed": "[CH2]C(C)c1cc(C(=O)OC)n[nH]1 + hydrogen atom, [H]", "bond_dissociation_enthalpy_kcal_per_mol": 101.8}
{"bond": "N-H", "radicals_formed": "COC(=O)C1=N[N]C(C(C)C)=C1 + hydrogen atom, [H]", "bond_dissociation_enthalpy_kcal_per_mol": 106.3}

**COC(=O)c1cc(C(F)(F)F)n[nH]1**

{"bond": "C-O", "radicals_formed": "methyl radical, [CH3] + [O]C(=O)c1cc(C(F)(F)F)n[nH]1", "bond_dissociation_enthalpy_kcal_per_mol": 91.8}
{"bond": "C-O", "radicals_formed": "methoxy radical, C[O] + O=[C]c1cc(C(F)(F)F)n[nH]1", "bond_dissociation_enthalpy_kcal_per_mol": 102.8}
{"bond": "C-C", "radicals_formed": "CO[C]=O + FC(F)(F)c1c[c][nH]n1", "bond_dissociation_enthalpy_kcal_per_mol": 115.3}
{"bond": "C-C", "radicals_formed": "COC(=O)c1c[c]n[nH]1 + F[C](F)F", "bond_dissociation_enthalpy_kcal_per_mol": 113.7}
{"bond": "C-F", "radicals_formed": "COC(=O)c1cc([C](F)F)n[nH]1 + fluorine atom, [F]", "bond_dissociation_enthalpy_kcal_per_mol": 121.3}
{"bond": "C-H", "radicals_formed": "[CH2]OC(=O)c1cc(C(F)(F)F)n[nH]1 + hydrogen atom, [H]", "bond_dissociation_enthalpy_kcal_per_mol": 99.9}
{"bond": "C-H", "radicals_formed": "COC(=O)c1[c]c(C(F)(F)F)n[nH]1 + hydrogen atom, [H]", "bond_dissociation_enthalpy_kcal_per_mol": 122.8}
{"bond": "N-H", "radicals_formed": "COC(=O)C1=CC(C(F)(F)F)=N[N]1 + hydrogen atom, [H]", "bond_dissociation_enthalpy_kcal_per_mol": 115.3}